## Enthalpies of isomers (calculated, gas phase, 298.15 K)

### C11H11NO2 (±0.6 kcal/mol)

isomer: relative enthalpy (kcal/mol)
C=C/C=C(\Oc1ccccc1)C(N)=O: 0.0
C#Cc1ccc(CN)c(C(=O)OC)c1: 18.9

### C21H30BrNO (±0.3 kcal/mol)

CC(=O)Nc1cc(Br)ccc1C[C@H]1CC[C@H]2CCCCCC[C@H]2C1: 0.0
CC(=O)Nc1cc(Br)ccc1C[C@H]1CC[C@@H]2CCCCCC[C@H]2C1: 1.0
CC(=O)Nc1cc(Br)ccc1C[C@H]1CC[C@@H]2CCCCCC[C@@H]2C1: 1.4
CC(=O)Nc1cc(Br)ccc1C[C@H]1CC[C@H]2CCCCCC[C@@H]2C1: 4.8

### C17H33NSSi (±0.3 kcal/mol)

CS[C@]12CCC[C@@H]([Si](C)(C)C)[C@@H]1CN[C@H]1CCCC[C@@H]12: 0.0
CS[C@]12CCC[C@H]([Si](C)(C)C)[C@@H]1CN[C@H]1CCCC[C@@H]12: 2.5
CS[C@]12CCC[C@H]([Si](C)(C)C)[C@H]1CN[C@@H]1CCCC[C@H]12: 4.5
CS[C@]12CCC[C@H]([Si](C)(C)C)[C@@H]1CN[C@@H]1CCCC[C@H]12: 17.4

### C12H21N3O3S (±0.3 kcal/mol)

C[C@]1(CS[C@@H]2C[C@H](/C=N/O)CN2C(=O)O)CCNC1: 0.0
C[C@]1(CS[C@H]2C[C@H](/C=N/O)CN2C(=O)O)CCNC1: 1.9
C[C@]1(CS[C@H]2C[C@H](/C=N\O)CN2C(=O)O)CCNC1: 2.0
C[C@]1(CS[C@@H]2C[C@H](/C=N\O)CN2C(=O)O)CCNC1: 3.0

### C9H15N5O4S (±0.3 kcal/mol)

CN[C@H]1C[C@H](NS(=O)(=O)c2cnncn2)C[C@@H](O)O1: 0.0
CN[C@H]1C[C@@H](NS(=O)(=O)c2cnncn2)C[C@H](O)O1: 0.4
CN[C@H]1C[C@@H](NS(=O)(=O)c2cnncn2)C[C@@H](O)O1: 0.4

### C14H18FN5OS (±0.3 kcal/mol)

CO[C@]1(F)Cc2nnsc2[C@H](NC[C@H]2CCc3nc[nH]c32)C1: 0.0
CO[C@]1(F)Cc2nnsc2[C@@H](NC[C@H]2CCc3nc[nH]c32)C1: 0.0
CO[C@]1(F)Cc2nnsc2[C@H](NC[C@@H]2CCc3nc[nH]c32)C1: 0.7
CO[C@]1(F)Cc2nnsc2[C@@H](NC[C@@H]2CCc3nc[nH]c32)C1: 0.9

### C6H11NO2S (±0.5 kcal/mol)

C[S@](=O)/C=C/C(=O)CCN: 0.0
CS(=O)(=O)CC=C=CCN: 12.1

### C15H16N6OS (±1 kcal/mol)

CSc1[nH]ccc1NC(=O)c1[nH]cnc1CCc1cccnn1: 0.0
CNc1nnc2c(CCO)c(/C=N/c3cc(C)sn3)ccc2n1: 17.0
C=Cc1nc([C@H](O)c2ccc3nncc(SC)c3c2)c(NN)[nH]1: 43.6
C#C[C@]1(CNc2cccnc2)CCO[C@H](/N=N/c2csnn2)C1: 98.6